Acidities of C=CCOC(O)C=C, computed (isolated molecules, 298.15 K, machine-learned potential, ±1.9 kJ/mol):

| ion formed | atom | deprotonation enthalpy (kJ/mol) |
| --- | --- | --- |
| C=CCOC([O-])C=C | O | 1505.3 |